Conformers, computed (gas phase, atoms numbered as in the SMILES, hydrogens last, ±0.4 kJ/mol)

**COc1ccc([C@H]2CCC=C2C(C)C)cc1**

conformer,shape,relative energy (kJ/mol)
1,C1-O2-C3-C4 0°; C5-C6-C7-C8 115°; C10-C11-C12-C13 -117°,0.0
2,C1-O2-C3-C4 1°; C5-C6-C7-C8 -66°; C10-C11-C12-C13 7°,0.7
3,C1-O2-C3-C4 180°; C5-C6-C7-C8 -63°; C10-C11-C12-C13 -129°,5.9
4,C1-O2-C3-C4 0°; C5-C6-C7-C8 107°; C10-C11-C12-C13 121°,5.9
5,C1-O2-C3-C4 180°; C5-C6-C7-C8 104°; C10-C11-C12-C13 122°,6.2

**O=[N+]([O-])c1cccc(NCCc2ccccc2)c1**

conformer,shape,relative energy (kJ/mol)
1,O1-N2-C4-C5 -3°; C7-C8-N9-C10 -159°; C8-N9-C10-C11 65°; N9-C10-C11-C12 57°; C10-C11-C12-C13 83°,0.0
2,O1-N2-C4-C5 179°; C7-C8-N9-C10 158°; C8-N9-C10-C11 -64°; N9-C10-C11-C12 -56°; C10-C11-C12-C13 -81°,0.1
3,O1-N2-C4-C5 178°; C7-C8-N9-C10 -25°; C8-N9-C10-C11 -64°; N9-C10-C11-C12 -58°; C10-C11-C12-C13 -84°,1.3
4,O1-N2-C4-C5 -2°; C7-C8-N9-C10 -27°; C8-N9-C10-C11 -63°; N9-C10-C11-C12 -57°; C10-C11-C12-C13 95°,1.3
5,O1-N2-C4-C5 1°; C7-C8-N9-C10 18°; C8-N9-C10-C11 176°; N9-C10-C11-C12 -60°; C10-C11-C12-C13 103°,2.7

**C=CCC[C@H](CCl)CC=O**

conformer,shape,relative energy (kJ/mol)
1,C1-C2-C3-C4 124°; C2-C3-C4-C5 -56°; C3-C4-C5-C6 -63°; C4-C5-C6-Cl7 176°; C4-C5-C8-C9 -73°,0.0
2,C1-C2-C3-C4 117°; C2-C3-C4-C5 -177°; C3-C4-C5-C6 -60°; C4-C5-C6-Cl7 -61°; C4-C5-C8-C9 -74°,0.6
3,C1-C2-C3-C4 2°; C2-C3-C4-C5 178°; C3-C4-C5-C6 -163°; C4-C5-C6-Cl7 -63°; C4-C5-C8-C9 -167°,0.7
4,C1-C2-C3-C4 -132°; C2-C3-C4-C5 77°; C3-C4-C5-C6 -66°; C4-C5-C6-Cl7 -62°; C4-C5-C8-C9 -74°,3.0
5,C1-C2-C3-C4 118°; C2-C3-C4-C5 -174°; C3-C4-C5-C6 -64°; C4-C5-C6-Cl7 177°; C4-C5-C8-C9 65°,4.0